Enthalpies of isomers (calculated, gas phase, 298.15 K)

C10H15N (±0.9 kJ/mol)

isomer,relative enthalpy (kJ/mol)
CC#C[C@@H]1CCC=C[C@H]1CN,0
CC#C[C@@H]1CCC=C[C@@H]1CN,1

C8H10OS (±0.8 kJ/mol)

isomer,relative enthalpy (kJ/mol)
C#C[C@@H]1C[C@H]1/C=C/[S@@](C)=O,0
C#C[C@@H]1C[C@@H]1/C=C/[S@@](C)=O,2
C#C[C@@H]1C[C@@H]1/C=C/[S@](C)=O,6
C#C[C@@H]1C[C@@H]1/C=C\[S@@](C)=O,11

C20H21N3O (±1.4 kJ/mol)

isomer,relative enthalpy (kJ/mol)
CC(C)(C/N=C/c1ccc2ccccc2c1)COc1cccnn1,0
CC(C)(C/N=C\c1ccc2ccccc2c1)COc1cccnn1,18

C9H16O3Si (±1 kJ/mol)

isomer,relative enthalpy (kJ/mol)
C[Si](C)(C)[C@@H](O)/C=C/C(=O)[C@@H]1CO1,0
C[Si](C)(C)[C@@H](O)/C=C/C(=O)[C@H]1CO1,1
C[Si](C)(C)[C@@H](O)/C=C\C(=O)[C@H]1CO1,6
C[Si](C)(C)[C@@H](O)/C=C\C(=O)[C@@H]1CO1,7

C8H13N3O2 (±1 kJ/mol)

isomer,relative enthalpy (kJ/mol)
C#C[C@@]12CCN[C@@H]1OCN[C@@H]2NO,0
C#C[C@@]12CCN[C@@H]1OCN[C@H]2NO,1
C#C[C@@]12CCN[C@H]1OCN[C@H]2NO,21
C#C[C@@]12CCN[C@H]1OCN[C@@H]2NO,31

C8H12O2 (±1.9 kJ/mol)

isomer,relative enthalpy (kJ/mol)
CC/C=C/C=C\OC(C)=O,0
CC(=O)/C=C/C=C/CCO,44